Enthalpies of isomers (computed, isolated molecules, 298.15 K)

C8H11N5O2S (±1.1 kJ/mol)

isomer: relative enthalpy (kJ/mol)
- O=C(Nc1nnon1)N[C@]12CC[C@H]1CCS2: 0
- O=C(Nc1nnon1)N[C@]12CC[C@@H]1CCS2: 87

C6H13BO5S (±1 kJ/mol)

- C[C@H](CB(O)O)OC(=O)C[S@@](C)=O: 0
- C[C@H](CB(O)O)OC(=O)C[S@](C)=O: 3

C12H15F2N3O3S2 (±1.3 kJ/mol)

- CS[C@]1(CCO)c2ncc(/C=N\O)nc2S[C@@H]1C(F)(F)CO: 0
- CS[C@]1(CCO)c2ncc(/C=N/O)nc2S[C@H]1C(F)(F)CO: 2
- CS[C@]1(CCO)c2ncc(/C=N\O)nc2S[C@H]1C(F)(F)CO: 6
- CS[C@]1(CCO)c2ncc(/C=N/O)nc2S[C@@H]1C(F)(F)CO: 9

C8H11FS (±0.8 kJ/mol)

- C=C[C@]12CSCC[C@H]1[C@@H]2F: 0
- C=C[C@]12CSCC[C@H]1[C@H]2F: 2
- C=C[C@]12CSCC[C@@H]1[C@H]2F: 96
- C=C[C@]12CSCC[C@@H]1[C@@H]2F: 98

C8H10ClNO (±0.9 kJ/mol)

- C=C[C@H](CC#N)O/C=C\CCl: 0
- C=C[C@H](CC#N)O/C=C/CCl: 0

C15H14OS (±3 kJ/mol)

- COc1ccc(C2=C[C@H](c3cccs3)C2)cc1: 0
- COc1ccc(CC=C=Cc2cccs2)cc1: 28

C6H11NO (±1.5 kJ/mol)

- N[C@H]1C=CCC[C@@H]1O: 0
- NC1=C[C@H](CCO)C1: 108
- COC[C@H]1C=C(N)C1: 145
- COC1=C[C@H](CN)C1: 148
- N[C@@H]1[C@H]2[C@H](CCO)[C@@H]12: 200
- NC[C@H]1C=C1CCO: 208
- CN(C)[C@H]1C=C1CO: 269
- COCC1=C[C@H]1CN: 277

C9H11NS (±0.9 kJ/mol)

- C=CC/C=C/S[C@H](C#N)C=C: 0
- C=CC/C=C\S[C@H](C#N)C=C: 0